Deprotonation enthalpies (calculated, gas phase, 298.15 K, from a machine-learned potential, ±0.6 kcal/mol)

C#CCOC(=O)C(O)c1ccccc1

ion formed: atom, deprotonation enthalpy (kcal/mol)
- C#CCOC(=O)[C-](O)c1ccccc1: C, 349.7
- C#CCOC(=O)C([O-])c1ccccc1: O, 360.2
- [C-]#CCOC(=O)C(O)c1ccccc1: C, 365.5

O=C(O)CCC(=O)Cc1ccccc1

- O=C(O)CCC(=O)[CH-]c1ccccc1: C, 329.9
- O=C([O-])CCC(=O)Cc1ccccc1: O, 336.3
- O=C(O)C[CH-]C(=O)Cc1ccccc1: C, 339.1
- O=C(O)[CH-]CC(=O)Cc1ccccc1: C, 355.9

O=C1CC(=O)N(c2ccc(Cl)cc2)C(=O)N1

- O=c1[cH-]c(=O)n(-c2ccc(Cl)cc2)c(=O)[nH]1: C, 321.1
- O=C1CC(=O)N(c2ccc(Cl)cc2)C(=O)[N-]1: N, 330.0

C#CN1CCC(C(C)(C)C)C1

- [C-]#CN1CCC(C(C)(C)C)C1: C, 381.4